Electron affinities of radicals (calculated, gas phase, 298.15 K, ±3 kJ/mol)

radical: anion, electron affinity (kJ/mol)
- [O]Cc1oc(-c2ccccc2)cc1CO: [O-]Cc1oc(-c2ccccc2)cc1CO, 295